Electron affinities of radicals (computed, isolated molecules, 298.15 K, machine-learned potential, ±0.02 eV)

radical,anion,electron affinity (eV)
[NH]CC(=O)OCC=O,[NH-]CC(=O)OCC=O,1.375
N[CH]C(=O)OCC=O,N[CH-]C(=O)OCC=O,1.422
C=CC(O)OCC=Cc1ccc([NH])cc1,C=CC(O)OCC=Cc1ccc([NH-])cc1,1.994
[O]CCCOC(=O)C=CC1CO1,O=C(C=CC1CO1)OCCC[O-],2.116
CC(C)c1cc2ccc([O])cc2o1,CC(C)c1cc2ccc([O-])cc2o1,2.134
NCC(=O)O[CH]C=O,NCC(=O)O[CH-]C=O,2.217
C#CCCC(=O)C(=O)C[CH]C(=O)O,C#CCCC(=O)C(=O)C[CH-]C(=O)O,2.468
[O]CC=CC(F)F,[O-]CC=CC(F)F,2.488
C#CC[CH]C(=O)C(=O)CCC(=O)O,C#CC[CH-]C(=O)C(=O)CCC(=O)O,2.568
[CH2]C(=O)CC(=O)C=Cc1ccc([N+](=O)[O-])cc1,[CH2-]C(=O)CC(=O)C=Cc1ccc([N+](=O)[O-])cc1,2.613
C=CC([O])OCC=Cc1ccc(N)cc1,C=CC([O-])OCC=Cc1ccc(N)cc1,2.625
C#CCCC(=O)C(=O)[CH]CC(=O)O,C#CCCC(=O)C(=O)[CH-]CC(=O)O,3.357
CC(=O)[CH]C(=O)C=Cc1ccc([N+](=O)[O-])cc1,CC(=O)[CH-]C(=O)C=Cc1ccc([N+](=O)[O-])cc1,3.392
[C]#CCCC(=O)C(=O)CCC(=O)O,[C-]#CCCC(=O)C(=O)CCC(=O)O,3.562
C#CCCC(=O)C(=O)CCC([O])=O,C#CCCC(=O)C(=O)CCC(=O)[O-],4.150